# Vibrations (calculated, gas phase, harmonic)

## CN[C@@H]1CCC[C@@H]2O[C@@H](CN)S[C@@]21OC1(N)CCCC1, C14H27N3O2S

Vibrational wavenumbers, cm⁻¹: 35, 39, 72, 83, 101, 104, 111, 128, 146, 172, 183, 207, 224, 230, 245, 252, 261, 271, 290, 307, 340, 366, 404, 425, 449, 470, 500, 516, 525, 553, 567, 605, 616, 649, 659, 719, 733, 753, 790, 813, 832, 840, 856, 863, 884, 893, 903, 917, 924, 950, 966, 974, 981, 1006, 1010, 1030, 1037, 1063, 1070, 1082, 1086, 1102, 1109, 1128, 1142, 1150, 1164, 1186, 1192, 1203, 1209, 1212, 1222, 1228, 1245, 1262, 1280, 1284, 1285, 1308, 1317, 1329, 1338, 1339, 1348, 1365, 1374, 1378, 1385, 1390, 1394, 1397, 1402, 1430, 1459, 1482, 1485, 1488, 1495, 1497, 1498, 1500, 1506, 1522, 1525, 1526, 1652, 1687, 2913, 2956, 2994, 3028, 3036, 3050, 3055, 3057, 3064, 3065, 3071, 3081, 3086, 3086, 3089, 3091, 3095, 3107, 3114, 3119, 3125, 3143, 3470, 3519, 3531, 3585, 3608
Zero-point energy: 11.384 eV
Entropy at 298.15 K (vibrations below 60 cm^-1 counted as 60): 604.5 J/(mol K)
Rotational constants (GHz): 0.392, 0.330, 0.226

## CN[C@@H]1CCC[C@@H]2O[C@H](CN)S[C@@]21OC1(N)CCCC1, C14H27N3O2S

Vibrational wavenumbers, cm⁻¹: 32, 44, 69, 73, 85, 103, 117, 126, 152, 176, 178, 202, 220, 230, 241, 266, 269, 297, 315, 327, 354, 373, 397, 409, 410, 432, 455, 468, 491, 548, 569, 615, 626, 644, 666, 678, 735, 747, 789, 816, 829, 839, 850, 859, 863, 896, 908, 927, 957, 961, 969, 981, 1006, 1011, 1027, 1040, 1060, 1065, 1071, 1077, 1088, 1101, 1104, 1108, 1120, 1147, 1154, 1168, 1172, 1175, 1203, 1209, 1224, 1239, 1252, 1267, 1293, 1300, 1302, 1308, 1310, 1326, 1335, 1338, 1343, 1357, 1363, 1370, 1379, 1384, 1389, 1398, 1409, 1439, 1457, 1474, 1486, 1487, 1496, 1498, 1499, 1503, 1509, 1509, 1521, 1531, 1659, 1660, 2978, 3030, 3035, 3037, 3039, 3042, 3046, 3054, 3054, 3058, 3067, 3068, 3078, 3082, 3088, 3091, 3098, 3100, 3109, 3113, 3117, 3132, 3506, 3514, 3543, 3595, 3608
Zero-point energy: 11.381 eV
Entropy at 298.15 K (vibrations below 60 cm^-1 counted as 60): 608.3 J/(mol K)
Rotational constants (GHz): 0.456, 0.250, 0.206

## CN[C@@H]1CCC[C@@H]2O[C@H](CN)S[C@]21OC1(N)CCCC1, C14H27N3O2S

Vibrational wavenumbers, cm⁻¹: 56, 61, 84, 93, 102, 120, 132, 142, 167, 170, 181, 199, 205, 215, 248, 258, 264, 276, 300, 313, 325, 362, 407, 413, 420, 444, 459, 490, 512, 524, 554, 582, 627, 646, 696, 714, 730, 766, 819, 822, 830, 865, 881, 889, 898, 904, 917, 926, 946, 953, 973, 978, 988, 997, 1024, 1035, 1045, 1062, 1071, 1076, 1085, 1102, 1122, 1127, 1145, 1154, 1160, 1180, 1187, 1200, 1204, 1213, 1223, 1234, 1258, 1264, 1270, 1276, 1281, 1299, 1326, 1327, 1335, 1344, 1345, 1351, 1363, 1376, 1379, 1384, 1390, 1400, 1405, 1432, 1459, 1484, 1488, 1489, 1493, 1502, 1503, 1504, 1505, 1514, 1529, 1533, 1645, 1672, 2972, 2974, 3006, 3022, 3026, 3047, 3049, 3055, 3056, 3062, 3064, 3068, 3082, 3091, 3096, 3097, 3107, 3116, 3116, 3120, 3120, 3150, 3483, 3490, 3493, 3567, 3572
Zero-point energy: 11.389 eV
Entropy at 298.15 K (vibrations below 60 cm^-1 counted as 60): 600.5 J/(mol K)
Rotational constants (GHz): 0.356, 0.337, 0.240

## N#C[C@@]1(C(F)F)CCCCc2cnsc21, C10H10F2N2S

Vibrational wavenumbers, cm⁻¹: 58, 89, 102, 126, 134, 161, 180, 222, 250, 294, 323, 350, 382, 400, 448, 479, 492, 542, 570, 586, 597, 691, 706, 744, 802, 809, 845, 886, 909, 916, 968, 984, 1040, 1062, 1102, 1124, 1138, 1142, 1183, 1191, 1204, 1255, 1272, 1299, 1320, 1342, 1385, 1389, 1400, 1402, 1412, 1415, 1449, 1487, 1491, 1495, 1501, 1585, 2288, 3029, 3034, 3035, 3059, 3080, 3084, 3088, 3097, 3115, 3195
Zero-point energy: 5.160 eV
Entropy at 298.15 K (vibrations below 60 cm^-1 counted as 60): 473.4 J/(mol K)
Rotational constants (GHz): 0.696, 0.571, 0.405

## C[Si](C)(C)CC(=O)O/N=C/CO, C7H15NO3Si

Vibrational wavenumbers, cm⁻¹: 18, 29, 32, 77, 108, 119, 146, 157, 163, 167, 171, 179, 214, 223, 256, 274, 307, 338, 383, 452, 562, 628, 671, 682, 695, 703, 723, 731, 739, 808, 828, 873, 878, 880, 887, 915, 965, 1008, 1056, 1084, 1153, 1160, 1248, 1269, 1292, 1294, 1301, 1326, 1340, 1451, 1456, 1458, 1460, 1468, 1470, 1471, 1476, 1509, 1703, 1828, 3011, 3028, 3029, 3030, 3037, 3068, 3111, 3112, 3113, 3114, 3115, 3120, 3134, 3137, 3765
Zero-point energy: 5.901 eV
Entropy at 298.15 K (vibrations below 60 cm^-1 counted as 60): 539.0 J/(mol K)
Rotational constants (GHz): 1.716, 0.334, 0.322

## CCC(OC)(OC)S(C)(=O)=O, C6H14O4S

Vibrational wavenumbers, cm⁻¹: 70, 103, 107, 156, 163, 185, 190, 202, 211, 226, 256, 279, 296, 316, 327, 359, 396, 450, 500, 544, 586, 683, 761, 788, 916, 963, 974, 980, 1018, 1090, 1102, 1143, 1149, 1182, 1185, 1192, 1217, 1230, 1248, 1326, 1347, 1367, 1381, 1425, 1453, 1464, 1469, 1476, 1481, 1504, 1509, 1510, 1516, 1521, 1532, 3039, 3040, 3058, 3062, 3070, 3116, 3119, 3122, 3133, 3150, 3152, 3155, 3173, 3204
Zero-point energy: 5.679 eV
Entropy at 298.15 K (vibrations below 60 cm^-1 counted as 60): 469.5 J/(mol K)
Rotational constants (GHz): 1.158, 0.945, 0.829